# Bond dissociation enthalpies (calculated, isolated molecules, 298.15 K, machine-learned potential, ±2 kJ/mol)

## NC(=O)c1ccc2ccc(O)cc2n1

{"bond": "N-H", "radicals_formed": "[NH]C(=O)c1ccc2ccc(O)cc2n1 + hydrogen atom ([H])", "bond_dissociation_enthalpy_kj_per_mol": 485.3}
{"bond": "C-H", "radicals_formed": "NC(=O)c1[c]cc2ccc(O)cc2n1 + hydrogen atom ([H])", "bond_dissociation_enthalpy_kj_per_mol": 485.2}
{"bond": "C-H", "radicals_formed": "NC(=O)c1ccc2ccc(O)[c]c2n1 + hydrogen atom ([H])", "bond_dissociation_enthalpy_kj_per_mol": 484.3}
{"bond": "C-H", "radicals_formed": "NC(=O)c1ccc2c[c]c(O)cc2n1 + hydrogen atom ([H])", "bond_dissociation_enthalpy_kj_per_mol": 478.0}
{"bond": "C-H", "radicals_formed": "NC(=O)c1ccc2[c]cc(O)cc2n1 + hydrogen atom ([H])", "bond_dissociation_enthalpy_kj_per_mol": 474.2}
{"bond": "C-H", "radicals_formed": "NC(=O)c1c[c]c2ccc(O)cc2n1 + hydrogen atom ([H])", "bond_dissociation_enthalpy_kj_per_mol": 471.2}
{"bond": "C-O", "radicals_formed": "NC(=O)c1ccc2cc[c]cc2n1 + hydroxyl radical ([OH])", "bond_dissociation_enthalpy_kj_per_mol": 470.3}
{"bond": "C-N", "radicals_formed": "amino radical ([NH2]) + O=[C]c1ccc2ccc(O)cc2n1", "bond_dissociation_enthalpy_kj_per_mol": 437.9}
{"bond": "C-C", "radicals_formed": "N[C]=O + Oc1ccc2cc[c]nc2c1", "bond_dissociation_enthalpy_kj_per_mol": 413.5}
{"bond": "O-H", "radicals_formed": "NC(=O)c1ccc2ccc([O])cc2n1 + hydrogen atom ([H])", "bond_dissociation_enthalpy_kj_per_mol": 368.8}

## NC(=O)c1ccc2ccc(O)nc2c1

{"bond": "C-O", "radicals_formed": "NC(=O)c1ccc2cc[c]nc2c1 + hydroxyl radical ([OH])", "bond_dissociation_enthalpy_kj_per_mol": 481.9}
{"bond": "C-H", "radicals_formed": "NC(=O)c1ccc2c[c]c(O)nc2c1 + hydrogen atom ([H])", "bond_dissociation_enthalpy_kj_per_mol": 480.7}
{"bond": "C-H", "radicals_formed": "NC(=O)c1ccc2[c]cc(O)nc2c1 + hydrogen atom ([H])", "bond_dissociation_enthalpy_kj_per_mol": 473.8}
{"bond": "C-H", "radicals_formed": "NC(=O)c1c[c]c2ccc(O)nc2c1 + hydrogen atom ([H])", "bond_dissociation_enthalpy_kj_per_mol": 472.9}
{"bond": "C-H", "radicals_formed": "NC(=O)c1[c]c2nc(O)ccc2cc1 + hydrogen atom ([H])", "bond_dissociation_enthalpy_kj_per_mol": 472.5}
{"bond": "C-H", "radicals_formed": "NC(=O)c1[c]cc2ccc(O)nc2c1 + hydrogen atom ([H])", "bond_dissociation_enthalpy_kj_per_mol": 469.7}
{"bond": "N-H", "radicals_formed": "[NH]C(=O)c1ccc2ccc(O)nc2c1 + hydrogen atom ([H])", "bond_dissociation_enthalpy_kj_per_mol": 463.5}
{"bond": "C-C", "radicals_formed": "N[C]=O + Oc1ccc2cc[c]cc2n1", "bond_dissociation_enthalpy_kj_per_mol": 421.3}
{"bond": "C-N", "radicals_formed": "amino radical ([NH2]) + O=[C]c1ccc2ccc(O)nc2c1", "bond_dissociation_enthalpy_kj_per_mol": 411.5}
{"bond": "O-H", "radicals_formed": "NC(=O)c1ccc2ccc([O])nc2c1 + hydrogen atom ([H])", "bond_dissociation_enthalpy_kj_per_mol": 408.2}

## NC(=O)c1ccc2ccc(S)nc2c1

{"bond": "C-H", "radicals_formed": "NC(=O)c1ccc2c[c]c(S)nc2c1 + hydrogen atom ([H])", "bond_dissociation_enthalpy_kj_per_mol": 475.8}
{"bond": "C-H", "radicals_formed": "NC(=O)c1c[c]c2ccc(S)nc2c1 + hydrogen atom ([H])", "bond_dissociation_enthalpy_kj_per_mol": 473.1}
{"bond": "C-H", "radicals_formed": "NC(=O)c1[c]c2nc(S)ccc2cc1 + hydrogen atom ([H])", "bond_dissociation_enthalpy_kj_per_mol": 472.8}
{"bond": "C-H", "radicals_formed": "NC(=O)c1ccc2[c]cc(S)nc2c1 + hydrogen atom ([H])", "bond_dissociation_enthalpy_kj_per_mol": 472.1}
{"bond": "C-H", "radicals_formed": "NC(=O)c1[c]cc2ccc(S)nc2c1 + hydrogen atom ([H])", "bond_dissociation_enthalpy_kj_per_mol": 470.0}
{"bond": "N-H", "radicals_formed": "[NH]C(=O)c1ccc2ccc(S)nc2c1 + hydrogen atom ([H])", "bond_dissociation_enthalpy_kj_per_mol": 463.9}
{"bond": "C-C", "radicals_formed": "N[C]=O + Sc1ccc2cc[c]cc2n1", "bond_dissociation_enthalpy_kj_per_mol": 421.4}
{"bond": "C-N", "radicals_formed": "amino radical ([NH2]) + O=[C]c1ccc2ccc(S)nc2c1", "bond_dissociation_enthalpy_kj_per_mol": 412.2}
{"bond": "S-H", "radicals_formed": "NC(=O)c1ccc2ccc([S])nc2c1 + hydrogen atom ([H])", "bond_dissociation_enthalpy_kj_per_mol": 364.1}
{"bond": "C-S", "radicals_formed": "NC(=O)c1ccc2cc[c]nc2c1 + sulfanyl radical ([SH])", "bond_dissociation_enthalpy_kj_per_mol": 354.8}

## NCc1ccc2ccc(-c3ccccc3)cc2n1

{"bond": "C-C", "radicals_formed": "NCc1ccc2cc[c]cc2n1 + phenyl radical ([c]1ccccc1)", "bond_dissociation_enthalpy_kj_per_mol": 494.5}
{"bond": "C-H", "radicals_formed": "NCc1ccc2ccc(-c3ccccc3)[c]c2n1 + hydrogen atom ([H])", "bond_dissociation_enthalpy_kj_per_mol": 479.8}
{"bond": "C-H", "radicals_formed": "NCc1ccc2ccc(-c3cc[c]cc3)cc2n1 + hydrogen atom ([H])", "bond_dissociation_enthalpy_kj_per_mol": 472.7}
{"bond": "C-H", "radicals_formed": "NCc1[c]cc2ccc(-c3ccccc3)cc2n1 + hydrogen atom ([H])", "bond_dissociation_enthalpy_kj_per_mol": 472.1}
{"bond": "C-H", "radicals_formed": "NCc1ccc2[c]cc(-c3ccccc3)cc2n1 + hydrogen atom ([H])", "bond_dissociation_enthalpy_kj_per_mol": 471.8}
{"bond": "C-H", "radicals_formed": "NCc1ccc2c[c]c(-c3ccccc3)cc2n1 + hydrogen atom ([H])", "bond_dissociation_enthalpy_kj_per_mol": 471.7}
{"bond": "C-H", "radicals_formed": "NCc1ccc2ccc(-c3c[c]ccc3)cc2n1 + hydrogen atom ([H])", "bond_dissociation_enthalpy_kj_per_mol": 471.2}
{"bond": "C-H", "radicals_formed": "NCc1ccc2ccc(-c3[c]cccc3)cc2n1 + hydrogen atom ([H])", "bond_dissociation_enthalpy_kj_per_mol": 469.8}
{"bond": "C-H", "radicals_formed": "NCc1c[c]c2ccc(-c3ccccc3)cc2n1 + hydrogen atom ([H])", "bond_dissociation_enthalpy_kj_per_mol": 469.4}
{"bond": "N-H", "radicals_formed": "[NH]Cc1ccc2ccc(-c3ccccc3)cc2n1 + hydrogen atom ([H])", "bond_dissociation_enthalpy_kj_per_mol": 417.1}
{"bond": "C-C", "radicals_formed": "[CH2]N + [c]1ccc2ccc(-c3ccccc3)cc2n1", "bond_dissociation_enthalpy_kj_per_mol": 383.0}
{"bond": "C-H", "radicals_formed": "N[CH]c1ccc2ccc(-c3ccccc3)cc2n1 + hydrogen atom ([H])", "bond_dissociation_enthalpy_kj_per_mol": 314.3}
{"bond": "C-N", "radicals_formed": "amino radical ([NH2]) + [CH2]c1ccc2ccc(-c3ccccc3)cc2n1", "bond_dissociation_enthalpy_kj_per_mol": 312.6}

## NCc1ccc2ccc(-c3ccccc3)nc2c1

{"bond": "C-H", "radicals_formed": "NCc1[c]c2nc(-c3ccccc3)ccc2cc1 + hydrogen atom ([H])", "bond_dissociation_enthalpy_kj_per_mol": 480.2}
{"bond": "C-C", "radicals_formed": "NCc1ccc2cc[c]nc2c1 + phenyl radical ([c]1ccccc1)", "bond_dissociation_enthalpy_kj_per_mol": 473.8}
{"bond": "C-H", "radicals_formed": "NCc1[c]cc2ccc(-c3ccccc3)nc2c1 + hydrogen atom ([H])", "bond_dissociation_enthalpy_kj_per_mol": 472.4}
{"bond": "C-H", "radicals_formed": "NCc1ccc2ccc(-c3cc[c]cc3)nc2c1 + hydrogen atom ([H])", "bond_dissociation_enthalpy_kj_per_mol": 471.9}
{"bond": "C-H", "radicals_formed": "NCc1c[c]c2ccc(-c3ccccc3)nc2c1 + hydrogen atom ([H])", "bond_dissociation_enthalpy_kj_per_mol": 470.9}
{"bond": "C-H", "radicals_formed": "NCc1ccc2ccc(-c3c[c]ccc3)nc2c1 + hydrogen atom ([H])", "bond_dissociation_enthalpy_kj_per_mol": 470.5}
{"bond": "C-H", "radicals_formed": "NCc1ccc2[c]cc(-c3ccccc3)nc2c1 + hydrogen atom ([H])", "bond_dissociation_enthalpy_kj_per_mol": 469.8}
{"bond": "C-H", "radicals_formed": "NCc1ccc2c[c]c(-c3ccccc3)nc2c1 + hydrogen atom ([H])", "bond_dissociation_enthalpy_kj_per_mol": 466.6}
{"bond": "C-H", "radicals_formed": "NCc1ccc2ccc(-c3[c]cccc3)nc2c1 + hydrogen atom ([H])", "bond_dissociation_enthalpy_kj_per_mol": 465.1}
{"bond": "N-H", "radicals_formed": "[NH]Cc1ccc2ccc(-c3ccccc3)nc2c1 + hydrogen atom ([H])", "bond_dissociation_enthalpy_kj_per_mol": 419.7}
{"bond": "C-C", "radicals_formed": "[CH2]N + [c]1ccc2ccc(-c3ccccc3)nc2c1", "bond_dissociation_enthalpy_kj_per_mol": 400.7}
{"bond": "C-H", "radicals_formed": "N[CH]c1ccc2ccc(-c3ccccc3)nc2c1 + hydrogen atom ([H])", "bond_dissociation_enthalpy_kj_per_mol": 333.6}
{"bond": "C-N", "radicals_formed": "amino radical ([NH2]) + [CH2]c1ccc2ccc(-c3ccccc3)nc2c1", "bond_dissociation_enthalpy_kj_per_mol": 304.5}

## NCc1ccc2ccc(C(=O)O)cc2n1

{"bond": "C-H", "radicals_formed": "NCc1ccc2ccc(C(=O)O)[c]c2n1 + hydrogen atom ([H])", "bond_dissociation_enthalpy_kj_per_mol": 485.0}
{"bond": "C-H", "radicals_formed": "NCc1ccc2c[c]c(C(=O)O)cc2n1 + hydrogen atom ([H])", "bond_dissociation_enthalpy_kj_per_mol": 479.7}
{"bond": "C-H", "radicals_formed": "NCc1ccc2[c]cc(C(=O)O)cc2n1 + hydrogen atom ([H])", "bond_dissociation_enthalpy_kj_per_mol": 473.4}
{"bond": "C-H", "radicals_formed": "NCc1[c]cc2ccc(C(=O)O)cc2n1 + hydrogen atom ([H])", "bond_dissociation_enthalpy_kj_per_mol": 472.0}
{"bond": "C-H", "radicals_formed": "NCc1c[c]c2ccc(C(=O)O)cc2n1 + hydrogen atom ([H])", "bond_dissociation_enthalpy_kj_per_mol": 470.4}
{"bond": "O-H", "radicals_formed": "NCc1ccc2ccc(C([O])=O)cc2n1 + hydrogen atom ([H])", "bond_dissociation_enthalpy_kj_per_mol": 459.1}
{"bond": "C-O", "radicals_formed": "NCc1ccc2ccc([C]=O)cc2n1 + hydroxyl radical ([OH])", "bond_dissociation_enthalpy_kj_per_mol": 458.0}
{"bond": "C-C", "radicals_formed": "NCc1ccc2cc[c]cc2n1 + O=[C]O", "bond_dissociation_enthalpy_kj_per_mol": 446.3}
{"bond": "N-H", "radicals_formed": "[NH]Cc1ccc2ccc(C(=O)O)cc2n1 + hydrogen atom ([H])", "bond_dissociation_enthalpy_kj_per_mol": 418.1}
{"bond": "C-C", "radicals_formed": "[CH2]N + O=C(O)c1ccc2cc[c]nc2c1", "bond_dissociation_enthalpy_kj_per_mol": 384.7}
{"bond": "C-N", "radicals_formed": "amino radical ([NH2]) + [CH2]c1ccc2ccc(C(=O)O)cc2n1", "bond_dissociation_enthalpy_kj_per_mol": 313.0}
{"bond": "C-H", "radicals_formed": "N[CH]c1ccc2ccc(C(=O)O)cc2n1 + hydrogen atom ([H])", "bond_dissociation_enthalpy_kj_per_mol": 312.6}